Computed effects of one substituent (gas phase, 298.15 K, ±0.5 kcal/mol)

Bond dissociation enthalpy

substituent        molecule            product                   bond dissociation enthalpy (kcal/mol)
acetyl             COC(O)(CO)C(C)=O    CO[C](CO)C(C)=O + [OH]    90.2
cyano              COC(O)(C#N)CO       CO[C](C#N)CO + [OH]       90.4
H                  COC(O)CO            CO[CH]CO + [OH]           100.8
dimethylphosphino  COC(O)(CO)P(C)C     CO[C](CO)P(C)C + [OH]     94.5
trifluoromethyl    COC(O)(CO)C(F)(F)F  CO[C](CO)C(F)(F)F + [OH]  99.4

substituent  molecule         product                   bond dissociation enthalpy (kcal/mol)
cyano        N#CCCCCCC=O      N#CC[CH]CCCC=O + [H]      99.7
ethynyl      C#CCCCCCC=O      C#CC[CH]CCCC=O + [H]      100.1
carboxy      O=CCCCCCC(=O)O   O=CCCC[CH]CC(=O)O + [H]   98.7
acetamido    CC(=O)NCCCCCC=O  CC(=O)NC[CH]CCCC=O + [H]  98.6
ethyl        CCCCCCCC=O       CCC[CH]CCCC=O + [H]       99.0

Proton affinity

substituent      molecule              product                   proton affinity (kcal/mol)
methoxycarbonyl  COC(=O)C1CCN(C#N)C1   COC(=O)C1CC[NH+](C#N)C1   202.9
amino            N#CN1CCC(N)C1         N#C[NH+]1CCC(N)C1         202.0
phenyl           N#CN1CCC(c2ccccc2)C1  N#C[NH+]1CCC(c2ccccc2)C1  195.4
chloro           N#CN1CCC(Cl)C1        N#C[NH+]1CCC(Cl)C1        190.9
cyclopropyl      N#CN1CCC(C2CC2)C1     N#C[NH+]1CCC(C2CC2)C1     197.0